## Bond strengths (calculated, isolated molecules, 298.15 K, from a machine-learned potential, ±1.8 kJ/mol)

### Cn1cnc(S)n1

bond	radicals formed	bond dissociation enthalpy (kJ/mol)
C-N	[CH3] (methyl radical) + SC1=N[N]C=N1	357.9
C-S	Cn1cn[c]n1 + [SH] (sulfanyl radical)	391.5
C-H	[CH2]n1cnc(S)n1 + [H] (hydrogen atom)	398.1
C-H	Cn1[c]nc(S)n1 + [H] (hydrogen atom)	496.4
S-H	Cn1cnc([S])n1 + [H] (hydrogen atom)	350.6

### N#Cc1cnsc1

bond	radicals formed	bond dissociation enthalpy (kJ/mol)
C-C	[C]#N + [c]1cnsc1	567.2
C-H	N#Cc1[c]nsc1 + [H] (hydrogen atom)	471.3
C-H	N#Cc1[c]snc1 + [H] (hydrogen atom)	496.6

### C=CC=CC(CC#N)OC=C

bond	radicals formed	bond dissociation enthalpy (kJ/mol)
C-C	[CH]=C (vinyl radical) + [CH]=CC(CC#N)OC=C	486.2
C-C	[CH]=CC=C + C=CO[CH]CC#N	416.4
C-C	C=CC=C[CH]OC=C + [CH2]C#N	255.7
C-C	[CH2]C(C=CC=C)OC=C + [C]#N	504.7
C-O	C=CC=C[CH]CC#N + C=C[O]	190.0
C-O	C=CC=CC([O])CC#N + [CH]=C (vinyl radical)	424.1
C-H	[CH]=CC=CC(CC#N)OC=C + [H] (hydrogen atom)	468.7
C-H	C=[C]C=CC(CC#N)OC=C + [H] (hydrogen atom)	415.7
C-H	C=C[C]=CC(CC#N)OC=C + [H] (hydrogen atom)	425.9
C-H	C=CC=[C]C(CC#N)OC=C + [H] (hydrogen atom)	467.0
C-H	C=CC=C[C](CC#N)OC=C + [H] (hydrogen atom)	327.2
C-H	C=CC=CC([CH]C#N)OC=C + [H] (hydrogen atom)	391.3
C-H	C=[C]OC(C=CC=C)CC#N + [H] (hydrogen atom)	456.0
C-H	[CH]=COC(C=CC=C)CC#N + [H] (hydrogen atom)	469.4